**Calculated conformers (isolated molecules, atoms numbered as in the SMILES, hydrogens last, machine-learned potential, ±0.004 eV)**

C#CC[C@@H]1CC[C@@H](c2ccc(C)cc2)CC1:

| conformer | shape | ΔE (eV) |
| --- | --- | --- |
| 1 | C2-C3-C4-C5 -174°; C6-C7-C8-C9 -116°; C3 on C4 equatorial; C8 on C7 equatorial | 0.000 |
| 2 | C2-C3-C4-C5 62°; C6-C7-C8-C9 62°; C3 on C4 equatorial; C8 on C7 equatorial | 0.007 |
| 3 | C2-C3-C4-C5 -66°; C6-C7-C8-C9 -124° | 0.302 |
| 4 | C2-C3-C4-C5 -66°; C6-C7-C8-C9 -126° | 0.302 |
| 5 | C2-C3-C4-C5 -56°; C6-C7-C8-C9 -113° | 0.312 |

C=CC[C@H](N)C(=O)NC[S@](C)=O:

| conformer | shape | ΔE (eV) |
| --- | --- | --- |
| 1 | C1-C2-C3-C4 113°; C2-C3-C4-N5 -64°; C3-C4-N5-H19 -41°; C3-C4-C6-O7 -41°; C4-C6-N8-C9 175° | 0.000 |
| 2 | C1-C2-C3-C4 -109°; C2-C3-C4-N5 61°; C3-C4-N5-H19 -37°; C3-C4-C6-O7 -39°; C4-C6-N8-C9 -175° | 0.009 |
| 3 | C1-C2-C3-C4 113°; C2-C3-C4-N5 -65°; C3-C4-N5-H19 -46°; C3-C4-C6-O7 -36°; C4-C6-N8-C9 -176° | 0.044 |
| 4 | C1-C2-C3-C4 94°; C2-C3-C4-N5 55°; C3-C4-N5-H19 -43°; C3-C4-C6-O7 -40°; C4-C6-N8-C9 -174° | 0.075 |
| 5 | C1-C2-C3-C4 -8°; C2-C3-C4-N5 -65°; C3-C4-N5-H19 -88°; C3-C4-C6-O7 93°; C4-C6-N8-C9 169° | 0.117 |

CS(=O)(=O)CSCBr:

| conformer | shape | ΔE (eV) |
| --- | --- | --- |
| 1 | C1-S2-C5-S6 -61°; S2-C5-S6-C7 -77°; C5-S6-C7-Br8 -67° | 0.000 |
| 2 | C1-S2-C5-S6 -175°; S2-C5-S6-C7 80°; C5-S6-C7-Br8 64° | 0.064 |
| 3 | C1-S2-C5-S6 60°; S2-C5-S6-C7 76°; C5-S6-C7-Br8 177° | 0.116 |
| 4 | C1-S2-C5-S6 67°; S2-C5-S6-C7 -138°; C5-S6-C7-Br8 67° | 0.119 |
| 5 | C1-S2-C5-S6 50°; S2-C5-S6-C7 62°; C5-S6-C7-Br8 -109° | 0.136 |

[SiH3]/C=C/C=C/C=C/S:

| conformer | shape | ΔE (eV) |
| --- | --- | --- |
| 1 | C2-C3-C4-C5 180°; C4-C5-C6-C7 -180°; C6-C7-S8-H18 0° | 0.000 |
| 2 | C2-C3-C4-C5 -180°; C4-C5-C6-C7 -180°; C6-C7-S8-H18 180° | 0.013 |
| 3 | C2-C3-C4-C5 -24°; C4-C5-C6-C7 179°; C6-C7-S8-H18 1° | 0.135 |
| 4 | C2-C3-C4-C5 -180°; C4-C5-C6-C7 -26°; C6-C7-S8-H18 154° | 0.138 |
| 5 | C2-C3-C4-C5 -22°; C4-C5-C6-C7 180°; C6-C7-S8-H18 168° | 0.147 |

[SiH3]/C=C/C=C\C=C/S:

| conformer | shape | ΔE (eV) |
| --- | --- | --- |
| 1 | C2-C3-C4-C5 180°; C4-C5-C6-C7 -180°; C6-C7-S8-H18 -179° | 0.000 |
| 2 | C2-C3-C4-C5 179°; C4-C5-C6-C7 173°; C6-C7-S8-H18 -11° | 0.028 |
| 3 | C2-C3-C4-C5 -175°; C4-C5-C6-C7 56°; C6-C7-S8-H18 2° | 0.090 |
| 4 | C2-C3-C4-C5 175°; C4-C5-C6-C7 -53°; C6-C7-S8-H18 -162° | 0.125 |
| 5 | C2-C3-C4-C5 -38°; C4-C5-C6-C7 170°; C6-C7-S8-H18 164° | 0.127 |

[SiH3]/C=C/C=C\C=C\S:

| conformer | shape | ΔE (eV) |
| --- | --- | --- |
| 1 | C2-C3-C4-C5 180°; C4-C5-C6-C7 180°; C6-C7-S8-H18 0° | 0.000 |
| 2 | C2-C3-C4-C5 -180°; C4-C5-C6-C7 -180°; C6-C7-S8-H18 179° | 0.013 |
| 3 | C2-C3-C4-C5 -41°; C4-C5-C6-C7 176°; C6-C7-S8-H18 0° | 0.135 |
| 4 | C2-C3-C4-C5 -174°; C4-C5-C6-C7 40°; C6-C7-S8-H18 -154° | 0.142 |
| 5 | C2-C3-C4-C5 41°; C4-C5-C6-C7 -176°; C6-C7-S8-H18 -179° | 0.151 |